Computed bond dissociation enthalpy by substituent (gas phase, 298.15 K, ±2 kJ/mol):

| substituent | molecule | product | bond dissociation enthalpy (kJ/mol) |
| --- | --- | --- | --- |
| phenyl | N#Cc1cnc(-c2ccccc2)nc1 | N#Cc1[c]nc(-c2ccccc2)nc1 + [H] | 449 |
| acetamido | CC(=O)Nc1ncc(C#N)cn1 | CC(=O)Nc1n[c]c(C#N)cn1 + [H] | 453 |
| trifluoromethyl | N#Cc1cnc(C(F)(F)F)nc1 | N#Cc1[c]nc(C(F)(F)F)nc1 + [H] | 457 |
| amino | N#Cc1cnc(N)nc1 | N#Cc1[c]nc(N)nc1 + [H] | 451 |
| ethynyl | C#Cc1ncc(C#N)cn1 | C#Cc1n[c]c(C#N)cn1 + [H] | 452 |
| methoxy | COc1ncc(C#N)cn1 | COc1n[c]c(C#N)cn1 + [H] | 451 |
| chloro | N#Cc1cnc(Cl)nc1 | N#Cc1[c]nc(Cl)nc1 + [H] | 456 |
| acetyl | CC(=O)c1ncc(C#N)cn1 | CC(=O)c1n[c]c(C#N)cn1 + [H] | 451 |
| methylsulfonyl | CS(=O)(=O)c1ncc(C#N)cn1 | CS(=O)(=O)c1n[c]c(C#N)cn1 + [H] | 457 |
| acetoxy | CC(=O)Oc1ncc(C#N)cn1 | CC(=O)Oc1n[c]c(C#N)cn1 + [H] | 456 |
| H | N#Cc1cncnc1 | N#Cc1[c]ncnc1 + [H] | 452 |
| formyl | N#Cc1cnc(C=O)nc1 | N#Cc1[c]nc(C=O)nc1 + [H] | 453 |

| substituent | molecule | product | bond dissociation enthalpy (kJ/mol) |
| --- | --- | --- | --- |
| methoxy | COCC(N)(O)[N+](=O)[O-] | [CH2]OC + N[C](O)[N+](=O)[O-] | 282 |
| 2-oxopropyl | CC(=O)CCC(N)(O)[N+](=O)[O-] | [CH2]CC(C)=O + N[C](O)[N+](=O)[O-] | 307 |
| allyl | C=CCCC(N)(O)[N+](=O)[O-] | [CH2]CC=C + N[C](O)[N+](=O)[O-] | 299 |
| H | CC(N)(O)[N+](=O)[O-] | [CH3] + N[C](O)[N+](=O)[O-] | 301 |
| carboxy | NC(O)(CC(=O)O)[N+](=O)[O-] | N[C](O)[N+](=O)[O-] + [CH2]C(=O)O | 277 |
| dimethylphosphino | CP(C)CC(N)(O)[N+](=O)[O-] | [CH2]P(C)C + N[C](O)[N+](=O)[O-] | 278 |
| cyanomethyl | N#CCCC(N)(O)[N+](=O)[O-] | [CH2]CC#N + N[C](O)[N+](=O)[O-] | 299 |

| substituent | molecule | product | bond dissociation enthalpy (kJ/mol) |
| --- | --- | --- | --- |
| dimethoxyphosphoryl | COP(=O)(CC(=O)NCNC(C)=O)OC | COP(=O)([CH]C(=O)NCNC(C)=O)OC + [H] | 421 |
| acetoxy | CC(=O)NCNC(=O)COC(C)=O | CC(=O)NCNC(=O)[CH]OC(C)=O + [H] | 397 |
| fluoro | CC(=O)NCNC(=O)CF | CC(=O)NCNC(=O)[CH]F + [H] | 397 |
| mercapto | CC(=O)NCNC(=O)CS | CC(=O)NCNC(=O)[CH]S + [H] | 356 |
| 2-thienyl | CC(=O)NCNC(=O)Cc1cccs1 | CC(=O)NCNC(=O)[CH]c1cccs1 + [H] | 343 |
| methylthio | CSCC(=O)NCNC(C)=O | CS[CH]C(=O)NCNC(C)=O + [H] | 373 |
| methyl | CCC(=O)NCNC(C)=O | C[CH]C(=O)NCNC(C)=O + [H] | 390 |
| hydroxymethyl | CC(=O)NCNC(=O)CCO | CC(=O)NCNC(=O)[CH]CO + [H] | 402 |
| 4-cyanophenyl | CC(=O)NCNC(=O)Cc1ccc(C#N)cc1 | CC(=O)NCNC(=O)[CH]c1ccc(C#N)cc1 + [H] | 360 |
| aminomethyl | CC(=O)NCNC(=O)CCN | CC(=O)NCNC(=O)[CH]CN + [H] | 403 |
| cyano | CC(=O)NCNC(=O)CC#N | CC(=O)NCNC(=O)[CH]C#N + [H] | 382 |
| H | CC(=O)NCNC(C)=O | [CH2]C(=O)NCNC(C)=O + [H] | 411 |